Conformers, calculated (gas phase, atoms numbered as in the SMILES, hydrogens last, ±0.4 kJ/mol):

OB(O)[C@@]12CNCC[C@@H]1C[C@@H](/N=C\c1ncsn1)CN2:

conformer,shape,relative energy (kJ/mol)
1,H21-O1-B2-O3 0°; O1-B2-O3-H22 0°; O1-B2-C4-C5 86°; C10-C11-N12-C13 -147°; N12-C13-C14-N15 -15°; B2 on C4 equatorial; N20 on C4 axial; C10 on C9 equatorial; B2 on C4 axial; C5 on C4 equatorial; C8 on C9 axial; N12 on C11 equatorial,0.00
2,H21-O1-B2-O3 0°; O1-B2-O3-H22 180°; O1-B2-C4-C5 -43°; C10-C11-N12-C13 -152°; N12-C13-C14-N15 -15°; hydrogen bond O3-H···N20 2.10 Å,14.43
3,H21-O1-B2-O3 -4°; O1-B2-O3-H22 5°; O1-B2-C4-C5 12°; C10-C11-N12-C13 -150°; N12-C13-C14-N15 -15°,23.22
4,H21-O1-B2-O3 2°; O1-B2-O3-H22 0°; O1-B2-C4-C5 89°; C10-C11-N12-C13 86°; N12-C13-C14-N15 -62°; B2 on C4 equatorial; N20 on C4 axial; C10 on C9 equatorial; B2 on C4 axial; C5 on C4 equatorial; C8 on C9 axial; N12 on C11 equatorial,26.23

OB(O)[C@@]12CNCC[C@@H]1C[C@H](/N=C\c1ncsn1)CN2:

conformer,shape,relative energy (kJ/mol)
1,H21-O1-B2-O3 -1°; O1-B2-O3-H22 -179°; O1-B2-C4-C5 -89°; C10-C11-N12-C13 87°; N12-C13-C14-N15 171°; B2 on C4 equatorial; N20 on C4 axial; C10 on C9 equatorial; B2 on C4 axial; C5 on C4 equatorial; C8 on C9 axial; N12 on C11 axial; hydrogen bond O3-H···N20 2.19 Å,0.00
2,H21-O1-B2-O3 -179°; O1-B2-O3-H22 -1°; O1-B2-C4-C5 86°; C10-C11-N12-C13 147°; N12-C13-C14-N15 -164°; B2 on C4 equatorial; N20 on C4 axial; C10 on C9 equatorial; B2 on C4 axial; C5 on C4 equatorial; C8 on C9 axial; N12 on C11 axial; hydrogen bond O1-H···N20 2.20 Å,4.74
3,H21-O1-B2-O3 -1°; O1-B2-O3-H22 178°; O1-B2-C4-C5 -86°; C10-C11-N12-C13 150°; N12-C13-C14-N15 14°; hydrogen bond O3-H···N20 2.23 Å,35.55
4,H21-O1-B2-O3 173°; O1-B2-O3-H22 -1°; O1-B2-C4-C5 -11°; C10-C11-N12-C13 156°; N12-C13-C14-N15 -168°; hydrogen bond O1-H···N6 1.84 Å,44.49

OB(O)[C@@]12CNCC[C@H]1C[C@@H](/N=C\c1ncsn1)CN2:

conformer,shape,relative energy (kJ/mol)
1,H21-O1-B2-O3 180°; O1-B2-O3-H22 1°; O1-B2-C4-C5 -31°; C10-C11-N12-C13 -149°; N12-C13-C14-N15 -12°; B2 on C4 axial; N20 on C4 equatorial; C10 on C9 equatorial; B2 on C4 axial; C5 on C4 equatorial; C8 on C9 equatorial; N12 on C11 equatorial; hydrogen bond O1-H···N6 1.82 Å,0.00
2,H21-O1-B2-O3 -172°; O1-B2-O3-H22 -1°; O1-B2-C4-C5 80°; C10-C11-N12-C13 -149°; N12-C13-C14-N15 -14°; B2 on C4 axial; N20 on C4 equatorial; C10 on C9 equatorial; B2 on C4 axial; C5 on C4 equatorial; C8 on C9 equatorial; N12 on C11 equatorial; hydrogen bond O1-H···N20 2.20 Å,4.26
3,H21-O1-B2-O3 -3°; O1-B2-O3-H22 3°; O1-B2-C4-C5 -119°; C10-C11-N12-C13 -145°; N12-C13-C14-N15 -20°; B2 on C4 axial; N20 on C4 equatorial; C10 on C9 equatorial; B2 on C4 axial; C5 on C4 equatorial; C8 on C9 equatorial; N12 on C11 equatorial,29.57

CS[C@@H]1C[C@@H]([C@@H](O)[C@H]2COC[C@H](C(N)=O)C2)c2nnncc21:

conformer,shape,relative energy (kJ/mol)
1,C1-S2-C3-C4 54°; C4-C5-C6-O7 -179°; C5-C6-O7-H31 -51°; C5-C6-C8-C9 177°; C11-C12-C13-N14 -11°; C6 on C8 equatorial; C13 on C12 axial; hydrogen bond O7-H···N18 2.06 Å; hydrogen bond N14-H···O10 2.09 Å,0.00
2,C1-S2-C3-C4 -74°; C4-C5-C6-O7 77°; C5-C6-O7-H31 163°; C5-C6-C8-C9 177°; C11-C12-C13-N14 149°; C6 on C8 axial; C13 on C12 equatorial; hydrogen bond O7-H···O10 1.92 Å,5.38
3,C1-S2-C3-C4 -74°; C4-C5-C6-O7 179°; C5-C6-O7-H31 -54°; C5-C6-C8-C9 -50°; C11-C12-C13-N14 -17°; C6 on C8 equatorial; C13 on C12 axial; hydrogen bond O7-H···N18 2.00 Å; hydrogen bond N14-H···O10 2.09 Å,16.36
4,C1-S2-C3-C4 173°; C4-C5-C6-O7 -179°; C5-C6-O7-H31 -54°; C5-C6-C8-C9 173°; C11-C12-C13-N14 -159°; C6 on C8 equatorial; C13 on C12 axial; hydrogen bond O7-H···N18 2.09 Å,17.48
5,C1-S2-C3-C4 -73°; C4-C5-C6-O7 177°; C5-C6-O7-H31 -51°; C5-C6-C8-C9 85°; C11-C12-C13-N14 155°; C6 on C8 axial; C13 on C12 equatorial; hydrogen bond O7-H···N18 1.97 Å,17.96

CS[C@@H]1C[C@@H]([C@H](O)[C@@H]2COC[C@@H](C(N)=O)C2)c2nnncc21:

conformer,shape,relative energy (kJ/mol)
1,C1-S2-C3-C4 -70°; C4-C5-C6-O7 63°; C5-C6-O7-H31 75°; C5-C6-C8-C9 -156°; C11-C12-C13-N14 9°; C6 on C8 equatorial; C13 on C12 axial; hydrogen bond N14-H···O10 2.10 Å,0.00
2,C1-S2-C3-C4 58°; C4-C5-C6-O7 56°; C5-C6-O7-H31 80°; C5-C6-C8-C9 72°; C11-C12-C13-N14 17°; C6 on C8 equatorial; C13 on C12 axial; hydrogen bond N14-H···O10 2.09 Å,8.80
3,C1-S2-C3-C4 57°; C4-C5-C6-O7 -44°; C5-C6-O7-H31 -68°; C5-C6-C8-C9 -165°; C11-C12-C13-N14 16°; C6 on C8 equatorial; C13 on C12 axial; hydrogen bond N14-H···O10 2.10 Å,9.34
4,C1-S2-C3-C4 -73°; C4-C5-C6-O7 -21°; C5-C6-O7-H31 -85°; C5-C6-C8-C9 -56°; C11-C12-C13-N14 15°; C6 on C8 equatorial; C13 on C12 axial; hydrogen bond N14-H···O10 2.08 Å,19.54
5,C1-S2-C3-C4 57°; C4-C5-C6-O7 -18°; C5-C6-O7-H31 -83°; C5-C6-C8-C9 -57°; C11-C12-C13-N14 13°; C6 on C8 equatorial; C13 on C12 axial; hydrogen bond N14-H···O10 2.08 Å,21.56

CS[C@@H]1C[C@H]([C@@H](O)[C@@H]2COC[C@@H](C(N)=O)C2)c2nnncc21:

conformer,shape,relative energy (kJ/mol)
1,C1-S2-C3-C4 -69°; C4-C5-C6-O7 -70°; C5-C6-O7-H31 -71°; C5-C6-C8-C9 179°; C11-C12-C13-N14 8°; C6 on C8 equatorial; C13 on C12 axial; hydrogen bond N14-H···O10 2.10 Å,0.00
2,C1-S2-C3-C4 -156°; C4-C5-C6-O7 -67°; C5-C6-O7-H31 -73°; C5-C6-C8-C9 -180°; C11-C12-C13-N14 10°; C6 on C8 equatorial; C13 on C12 axial; hydrogen bond N14-H···O10 2.10 Å,3.27
3,C1-S2-C3-C4 61°; C4-C5-C6-O7 19°; C5-C6-O7-H31 -165°; C5-C6-C8-C9 -173°; C11-C12-C13-N14 -146°; C6 on C8 axial; C13 on C12 equatorial,7.94
4,C1-S2-C3-C4 177°; C4-C5-C6-O7 57°; C5-C6-O7-H31 94°; C5-C6-C8-C9 -69°; C11-C12-C13-N14 -125°; C6 on C8 axial; C13 on C12 equatorial; hydrogen bond O7-H···O10 1.93 Å,11.72
5,C1-S2-C3-C4 -156°; C4-C5-C6-O7 60°; C5-C6-O7-H31 -169°; C5-C6-C8-C9 -55°; C11-C12-C13-N14 19°; C6 on C8 equatorial; C13 on C12 axial; hydrogen bond N14-H···O10 2.07 Å,19.15